Relaxed molecules, calculated positions (Å). Atoms in the order of the SMILES, hydrogens last

atom x y z
C1 2.592 -1.000 -1.447
O2 1.951 0.052 -0.712
C3 0.632 0.122 -0.876
O4 0.016 -0.613 -1.619
C5 0.020 1.241 -0.082
C6 -1.352 0.888 0.478
O7 -2.007 2.041 0.981
C8 -1.267 -0.165 1.574
O9 -0.552 -1.320 1.179
O10 -1.415 -2.056 0.279
H11 2.218 -1.964 -1.112
H12 2.403 -0.887 -2.510
H13 3.649 -0.901 -1.230
H14 0.704 1.537 0.713
H15 -0.099 2.090 -0.758
H16 -1.984 0.523 -0.330
H17 -1.496 2.384 1.718
H18 -2.264 -0.435 1.919
H19 -0.687 0.227 2.416
H20 -1.059 -1.763 -0.578

Bonds of each atom but hydrogen, with their lengths:
C1: O2 1.435, H11 1.087, H12 1.086, H13 1.084
O2: C1 1.435, C3 1.331
C3: O2 1.331, O4 1.213, C5 1.502
O4: C3 1.213
C5: C3 1.502, C6 1.523, H14 1.090, H15 1.092
C6: C5 1.523, O7 1.418, C8 1.522, H16 1.089
O7: C6 1.418, H17 0.960
C8: C6 1.522, O9 1.415, H18 1.089, H19 1.095
O9: C8 1.415, O10 1.448
O10: O9 1.448, H20 0.973

Double bond: C3=O4

SMILES: COC(=O)C[C@H](O)COO


atom x y z
C1 0.290 -0.395 -1.952
N2 -0.227 -0.583 -0.608
C3 -0.235 -1.991 -0.248
C4 0.424 0.263 0.388
C5 1.891 0.003 0.631
O6 -0.273 0.131 1.600
C7 -1.454 0.915 1.450
C8 -1.095 1.923 0.343
O9 0.251 1.603 0.008
H10 0.304 0.663 -2.196
H11 -0.367 -0.908 -2.654
H12 1.303 -0.802 -2.082
H13 -0.583 -2.108 0.774
H14 -0.918 -2.519 -0.913
H15 0.754 -2.460 -0.343
H16 2.250 0.687 1.394
H17 2.041 -1.019 0.971
H18 2.456 0.162 -0.284
H19 -1.658 1.384 2.408
H20 -2.296 0.288 1.157
H21 -1.745 1.807 -0.523
H22 -1.111 2.956 0.681

Bonds of each atom but hydrogen, with their lengths:
C1: N2 1.452, H10 1.086, H11 1.090, H12 1.099
N2: C1 1.452, C3 1.453, C4 1.460
C3: N2 1.453, H13 1.086, H14 1.090, H15 1.099
C4: N2 1.460, C5 1.510, O6 1.404, O9 1.404
C5: C4 1.510, H16 1.086, H17 1.087, H18 1.087
O6: C4 1.404, C7 1.425
C7: O6 1.425, C8 1.540, H19 1.086, H20 1.090
C8: C7 1.540, O9 1.423, H21 1.089, H22 1.087
O9: C4 1.404, C8 1.423

SMILES: CN(C)C1(C)OCCO1


atom x y z
N1 -1.662 3.502 3.360
C2 -2.008 2.995 2.382
C3 -2.464 2.364 1.138
C4 -1.502 1.388 0.628
C5 -0.706 0.587 0.203
C6 0.239 -0.363 -0.296
C7 -0.021 -1.064 -1.479
C8 0.898 -1.987 -1.958
C9 2.081 -2.221 -1.264
C10 2.343 -1.527 -0.087
C11 1.430 -0.601 0.398
H12 -2.636 3.148 0.401
H13 -3.425 1.885 1.331
H14 -0.941 -0.877 -2.013
H15 0.690 -2.524 -2.872
H16 2.794 -2.941 -1.638
H17 3.262 -1.707 0.454
H18 1.628 -0.059 1.311

Bonds of each atom but hydrogen, with their lengths:
N1: C2 1.155
C2: N1 1.155, C3 1.468
C3: C2 1.468, C4 1.462, H12 1.090, H13 1.091
C4: C3 1.462, C5 1.207
C5: C4 1.207, C6 1.430
C6: C5 1.430, C7 1.399, C11 1.399
C7: C6 1.399, C8 1.388, H14 1.080
C8: C7 1.388, C9 1.391, H15 1.080
C9: C8 1.391, C10 1.391, H16 1.080
C10: C9 1.391, C11 1.388, H17 1.081
C11: C6 1.399, C10 1.388, H18 1.080

Triple bonds: N1#C2, C4#C5
Aromatic bonds: C6:C7, C6:C11, C7:C8, C8:C9, C9:C10, C10:C11

SMILES: N#CCC#Cc1ccccc1